Computed forces (±0.009 eV/Å), one bond to hydrogen stretched or pressed. Atoms in the order of the SMILES, hydrogens last

molecule,bond,relaxed length (Å),length (Å),"force on H, away from its neighbour (eV/Å)",energy above the relaxed shape (eV)
C=CO[C@@H](S)/C=C/C(=C)C,S5–H15,1.338,1.472,-2.501,0.189
O=CN(CS)CC(F)F,C2–H10,1.099,0.967,6.163,0.357
CC[C@@](O)(C#N)COc1ccccc1,C13–H26,1.080,1.405,-4.773,1.044